Molecules in contact, computed (gas phase, best geometry found, against the relaxed molecules far apart, ±0.1 kcal/mol)

pair: binding energy (kcal/mol)
F[C@@H](Br)CCS with CN: 4.7
OC=O with BrBr: 4.9
N[C@@H](O)CS with c1cc[nH]c1: 6.3
NCOC=O with CC(N)=O: 8.7
c1cc[nH+]cc1 with C=C: 9.0
[F-] with N: 16.7